# Conformers (computed, isolated molecules, atoms numbered as in the SMILES, hydrogens last, ±0.4 kJ/mol)

## CS(=O)(=O)[C@H](C/C=N\O)Oc1nnsc1NO

conformer: shape | relative energy (kJ/mol)
1: C1-S2-C5-C6 61°; S2-C5-C6-C7 168°; C5-C6-C7-N8 -78°; C7-N8-O9-H25 -180°; S2-C5-O10-C11 -105°; hydrogen bond N16-H···O4 1.97 Å | 0.00
2: C1-S2-C5-C6 69°; S2-C5-C6-C7 70°; C5-C6-C7-N8 74°; C7-N8-O9-H25 178°; S2-C5-O10-C11 -119°; hydrogen bond N16-H···O4 1.97 Å | 2.36
3: C1-S2-C5-C6 -68°; S2-C5-C6-C7 171°; C5-C6-C7-N8 -77°; C7-N8-O9-H25 -178°; S2-C5-O10-C11 79°; hydrogen bond N16-H···O3 2.18 Å; hydrogen bond O17-H···O4 2.11 Å | 6.05
4: C1-S2-C5-C6 180°; S2-C5-C6-C7 180°; C5-C6-C7-N8 -73°; C7-N8-O9-H25 -179°; S2-C5-O10-C11 -101° | 6.61
5: C1-S2-C5-C6 175°; S2-C5-C6-C7 -84°; C5-C6-C7-N8 -90°; C7-N8-O9-H25 -179°; S2-C5-O10-C11 -126° | 9.09

## C/N=C(/Cc1ccc(Cl)cc1)C(=O)O

1: N2-C3-C4-C5 119°; C3-C4-C5-C6 116°; N2-C3-C12-O13 -42°; C3-C12-O14-H24 179° | 0.00
2: N2-C3-C4-C5 -118°; C3-C4-C5-C6 -117°; N2-C3-C12-O13 36°; C3-C12-O14-H24 -179° | 0.00
3: N2-C3-C4-C5 113°; C3-C4-C5-C6 112°; N2-C3-C12-O13 -34°; C3-C12-O14-H24 179° | 0.01

## C/N=C(\Cc1ccc(Cl)cc1)C(=O)O

1: N2-C3-C4-C5 -85°; C3-C4-C5-C6 103°; N2-C3-C12-O13 179°; C3-C12-O14-H24 0°; hydrogen bond O14-H···N2 1.94 Å | 0.00
2: N2-C3-C4-C5 -83°; C3-C4-C5-C6 -73°; N2-C3-C12-O13 179°; C3-C12-O14-H24 0°; hydrogen bond O14-H···N2 1.94 Å | 0.08
3: N2-C3-C4-C5 86°; C3-C4-C5-C6 -9°; N2-C3-C12-O13 180°; C3-C12-O14-H24 1°; hydrogen bond O14-H···N2 1.96 Å | 7.56
4: N2-C3-C4-C5 93°; C3-C4-C5-C6 -90°; N2-C3-C12-O13 175°; C3-C12-O14-H24 180° | 21.04